Calculated forces (eV/Å, ±0.009) and positions (Å), distorted molecules. Atoms in the order of the SMILES, hydrogens last

O=C(O)CNc1ccco1

Energy above the relaxed shape: 0.44 eV

atom	Fx (eV/Å)	Fy (eV/Å)	Fz (eV/Å)	x (Å)	y (Å)	z (Å)
O1	-0.78	0.69	-1.58	-1.50	2.53	-1.30
C2	1.22	-1.98	0.16	-1.22	2.46	-0.15
O3	-1.42	2.59	0.46	-1.50	3.32	0.78
C4	-1.33	-1.36	0.81	-0.46	1.30	0.40
N5	0.48	-1.19	1.31	0.09	0.52	-0.68
C6	-1.05	3.31	-2.03	0.51	-0.80	-0.31
C7	0.46	-1.41	-2.27	0.75	-1.40	0.87
C8	0.11	-0.79	1.36	1.22	-2.70	0.47
C9	-0.28	1.19	-1.17	1.22	-2.78	-0.86
O10	0.29	-1.44	0.76	0.79	-1.54	-1.39
H11	0.75	-1.05	0.65	-2.03	4.06	0.36
H12	0.54	0.16	0.26	0.30	1.65	1.07
H13	1.05	0.87	-1.17	-1.19	0.70	1.08
H14	0.12	-0.34	0.33	-0.42	0.62	-1.56
H15	-0.29	0.86	2.24	0.63	-1.01	1.81
H16	0.02	0.16	0.07	1.48	-3.53	1.11
H17	0.11	-0.26	-0.18	1.45	-3.53	-1.57

O=[N+]([O-])OCCBr

Energy above the relaxed shape: 2.77 eV

atom	Fx (eV/Å)	Fy (eV/Å)	Fz (eV/Å)	x (Å)	y (Å)	z (Å)
O1	0.43	-0.47	-0.13	-0.37	-2.79	0.92
N2	-1.22	1.64	0.10	0.11	-1.71	0.80
O3	0.50	-0.70	-0.36	0.45	-0.91	1.64
O4	1.47	-0.41	-0.18	-0.01	-1.21	-0.56
C5	-2.39	1.37	10.71	0.54	0.11	-0.76
C6	-3.43	-9.52	1.96	-0.66	1.11	-0.26
Br7	3.10	9.94	-1.09	-0.15	2.66	-0.40
H8	-2.03	-1.83	-3.03	1.41	0.50	0.12
H9	1.48	0.58	-5.68	0.74	0.27	-1.69
H10	1.02	-0.20	0.04	-1.63	0.94	-0.79
H11	1.06	-0.40	-2.32	-0.98	0.95	0.88